## Computed enthalpies of isomers (isolated molecules, 298.15 K)

### C7H10N2O (±0.02 eV)

| isomer | ΔH relative to the lowest isomer listed (eV) |
| --- | --- |
| C=CN1CCO[C@@H](C#N)C1 | 0.000 |
| C=C[C@@H]1CN(C#N)CCO1 | 0.104 |

### C12H21N2PS (±0.03 eV)

| isomer | ΔH relative to the lowest isomer listed (eV) |
| --- | --- |
| CSc1[nH]cnc1C[C@@H]1CC[C@@H](P(C)C)C1 | 0.000 |
| CP(C)[C@@H]1CCC[C@H]1CCCc1cnsn1 | 0.145 |

### C14H21BN2O3S2 (±0.014 eV)

| isomer | ΔH relative to the lowest isomer listed (eV) |
| --- | --- |
| CCOc1cncc(/N=C/[C@@H]2SC[C@H](C(C)(C)B(O)O)S2)c1 | 0.000 |
| CCOc1cncc(/N=C/[C@@H]2SC[C@@H](C(C)(C)B(O)O)S2)c1 | 0.181 |
| CCOc1cncc(/N=C\[C@@H]2SC[C@H](C(C)(C)B(O)O)S2)c1 | 0.221 |
| CCOc1cncc(/N=C\[C@@H]2SC[C@@H](C(C)(C)B(O)O)S2)c1 | 0.373 |